Relaxed molecules, calculated positions (bohr). Atoms in the order of the SMILES, hydrogens last

CP(C)CC[C@@H]([SiH3])Br

atom x y z
C1 3.160 4.263 -2.681
P2 2.347 1.928 -0.250
C3 1.273 4.086 2.250
C4 -0.753 0.938 -1.509
C5 -1.993 -1.159 0.039
C6 -0.571 -3.659 0.009
Si7 -1.995 -6.167 2.077
Br8 -0.508 -5.075 -3.430
H9 4.816 5.328 -2.082
H10 3.627 3.293 -4.436
H11 1.609 5.577 -3.029
H12 2.896 5.074 3.043
H13 -0.075 5.474 1.532
H14 0.391 3.019 3.774
H15 -2.005 2.579 -1.607
H16 -0.455 0.274 -3.440
H17 -3.923 -1.468 -0.618
H18 -2.133 -0.568 2.020
H19 1.418 -3.362 0.455
H20 -1.993 -5.241 4.715
H21 -0.510 -8.512 1.906
H22 -4.622 -6.616 1.266

Bonds of each atom but hydrogen, with their lengths:
C1: P2 3.467, H9 2.058, H10 2.059, H11 2.062
P2: C1 3.467, C3 3.473, C4 3.489
C3: P2 3.473, H12 2.059, H13 2.064, H14 2.059
C4: P2 3.489, C5 2.886, H15 2.066, H16 2.064
C5: C4 2.886, C6 2.876, H17 2.062, H18 2.072
C6: C5 2.876, Si7 3.549, Br8 3.720, H19 2.060
Si7: C6 3.549, H20 2.796, H21 2.781, H22 2.786
Br8: C6 3.720

Angles: C1–P2–C3 99°, C1–P2–C4 98°, C3–P2–C4 99°, P2–C4–C5 113°, C4–C5–C6 114°, C5–C6–Si7 114°, C5–C6–Br8 110°, Si7–C6–Br8 106°

C6 [C@@H]: H19, Si7, Br8 clockwise seen from C5

COc1ccc(/C=C\N(C)CF)cc1

atom x y z
C1 6.442 -2.506 -5.405
O2 6.070 -3.643 -3.017
C3 4.322 -2.566 -1.476
C4 2.887 -0.452 -2.098
C5 1.137 0.495 -0.375
C6 0.784 -0.621 1.988
C7 -0.946 0.379 3.903
C8 -2.988 1.862 3.633
N9 -4.077 2.665 1.334
C10 -4.957 0.668 -0.360
C11 -5.776 4.698 1.571
F12 -8.067 3.993 2.728
C13 2.280 -2.728 2.581
C14 4.011 -3.702 0.884
H15 7.891 -3.613 -6.340
H16 7.086 -0.558 -5.211
H17 4.714 -2.546 -6.529
H18 3.109 0.480 -3.899
H19 0.052 2.154 -0.869
H20 -0.495 -0.131 5.834
H21 -3.938 2.518 5.324
H22 -3.438 -0.664 -0.719
H23 -5.521 1.517 -2.148
H24 -6.565 -0.347 0.438
H25 -6.277 5.420 -0.286
H26 -4.967 6.172 2.751
H27 2.073 -3.611 4.414
H28 5.150 -5.331 1.346

Bonds of each atom but hydrogen, with their lengths:
C1: O2 2.671, H15 2.049, H16 2.061, H17 2.062
O2: C1 2.671, C3 2.567
C3: O2 2.567, C4 2.630, C14 2.638
C4: C3 2.630, C5 2.632, H18 2.040
C5: C4 2.632, C6 2.637, H19 2.043
C6: C5 2.637, C7 2.768, C13 2.651
C7: C6 2.768, C8 2.538, H20 2.048
C8: C7 2.538, N9 2.668, H21 2.048
N9: C8 2.668, C10 2.763, C11 2.660
C10: N9 2.763, H22 2.052, H23 2.058, H24 2.062
C11: N9 2.660, F12 2.662, H25 2.054, H26 2.054
F12: C11 2.662
C13: C6 2.651, C14 2.612, H27 2.045
C14: C3 2.638, C13 2.612, H28 2.041

Angles: C1–O2–C3 117°, O2–C3–C4 125°, O2–C3–C14 116°, C4–C3–C14 120°, C3–C4–C5 120°, C4–C5–C6 122°, C5–C6–C7 123°, C5–C6–C13 117°, C7–C6–C13 119°, C6–C7–C8 130°, C7–C8–N9 127°, C8–N9–C10 116°, C8–N9–C11 114°, C10–N9–C11 114°, N9–C11–F12 113°, C6–C13–C14 122°, C3–C14–C13 120°

C7=C8 Z: C6 and N9 on the same side

CNC(=O)[C@@H](N)SC

atom x y z
C1 -4.981 -1.548 0.210
N2 -3.132 0.388 -0.358
C3 -0.937 0.505 0.936
O4 -0.485 -0.803 2.782
C5 1.011 2.370 -0.078
N6 2.637 3.109 1.956
S7 2.542 0.956 -2.857
C8 3.716 -1.935 -1.493
H9 -4.390 -3.400 -0.474
H10 -6.767 -1.038 -0.661
H11 -5.224 -1.659 2.244
H12 -3.185 1.233 -2.057
H13 0.057 4.012 -0.882
H14 4.324 3.724 1.314
H15 2.878 1.629 3.145
H16 2.187 -3.221 -1.016
H17 4.825 -1.532 0.191
H18 4.931 -2.796 -2.906

Bonds of each atom but hydrogen, with their lengths:
C1: N2 2.737, H9 2.061, H10 2.051, H11 2.051
N2: C1 2.737, C3 2.551, H12 1.898
C3: N2 2.551, O4 2.307, C5 2.881
O4: C3 2.307
C5: C3 2.881, N6 2.707, S7 3.474, H13 2.062
N6: C5 2.707, H14 1.907, H15 1.914
S7: C5 3.474, C8 3.405
C8: S7 3.405, H16 2.054, H17 2.056, H18 2.053

Angles: C1–N2–C3 121°, N2–C3–O4 123°, N2–C3–C5 116°, O4–C3–C5 121°, C3–C5–N6 109°, C3–C5–S7 108°, N6–C5–S7 117°, C5–S7–C8 100°

C5 [C@@H]: H13, N6, S7 clockwise seen from C3